**Bonds broken and formed (calculated, isolated molecules, 298.15 K, bond dissociation enthalpies in kJ/mol, machine-learned potential, ±2 kJ/mol)**

C=CC(Cl)OC(=O)CNC(C)=O + [H][H] -> C=CC(Cl)OC(C)=O + CC(N)=O
Broken: C-N in C=CC(Cl)OC(=O)CNC(C)=O 383.4, H-H in [H][H] 435.4
Formed: C-H in C=CC(Cl)OC(C)=O 412.4, N-H in CC(N)=O 466.9
ΔH = 818.8 - 879.3 = -60.5 kJ/mol

C=CC(F)OC(=O)Cc1ccncc1 + [H][H] -> O=CCc1ccncc1 + C=CC(O)F
Broken: C-O in C=CC(F)OC(=O)Cc1ccncc1 402.3, H-H in [H][H] 435.4
Formed: C-H in O=CCc1ccncc1 373.7, O-H in C=CC(O)F 443.0
ΔH = 837.7 - 816.7 = 21.0 kJ/mol